Electron affinities of radicals (calculated, gas phase, 298.15 K, from a machine-learned potential, ±0.5 kcal/mol)

radical	anion	electron affinity (kcal/mol)
[NH]c1ccc(Cc2ccccc2)o1	[NH-]c1ccc(Cc2ccccc2)o1	27.9
COC(=O)C1=C[N]C(O)=N1	COC(=O)c1c[n-]c(O)n1	67.5
COC(=O)c1c[nH]c([O])n1	COC(=O)c1c[nH]c([O-])n1	57.7
COC(=O)C1=Nc2ccc(F)cc2[N]1	COC(=O)c1nc2ccc(F)cc2[n-]1	83.7
[NH]c1ccnc(-c2ccccc2)c1	[NH-]c1ccnc(-c2ccccc2)c1	55.7
[NH]C(=O)c1ccc(O)cc1	[NH-]C(=O)c1ccc(O)cc1	69.2
NC(=O)c1ccc([O])cc1	NC(=O)c1ccc([O-])cc1	65.0
[CH2]C(=O)OCCCCCC#N	[CH2-]C(=O)OCCCCCC#N	50.7
CC(=O)OCCCC[CH]C#N	CC(=O)OCCCC[CH-]C#N	36.7
c1cc(C2=N[N]CC2)ccn1	c1cc(C2=N[N-]CC2)ccn1	46.3